Calculated proton affinities (gas phase, 298.15 K, ±0.5 kcal/mol):

CSC(O)C(=O)CO:

| ion formed | atom | proton affinity (kcal/mol) |
| --- | --- | --- |
| CSC(O)C(=[OH+])CO | O | 200.3 |
| C[SH+]C(O)C(=O)CO | S | 197.4 |
| CSC([OH2+])C(=O)CO | O | 190.6 |

NCOC[N+](=O)[O-]:

| ion formed | atom | proton affinity (kcal/mol) |
| --- | --- | --- |
| [NH3+]COC[N+](=O)[O-] | N | 210.2 |

C=CCC(C#N)C[Si](C)(C)C:

| ion formed | atom | proton affinity (kcal/mol) |
| --- | --- | --- |
| C=CCC(C#[NH+])C[Si](C)(C)C | N | 197.7 |

COC(=N)CC(F)F:

| ion formed | atom | proton affinity (kcal/mol) |
| --- | --- | --- |
| COC(=[NH2+])CC(F)F | N | 219.8 |
| C[OH+]C(=N)CC(F)F | O | 177.3 |

COP(=O)(O)OCOc1ccccc1:

| ion formed | atom | proton affinity (kcal/mol) |
| --- | --- | --- |
| COP(O)(=[OH+])OCOc1ccccc1 | O | 213.1 |
| C[OH+]P(=O)(O)OCOc1ccccc1 | O | 188.6 |
| COP(=O)([OH2+])OCOc1ccccc1 | O | 185.3 |
| COP(=O)(O)[OH+]COc1ccccc1 | O | 183.2 |